Computed isomers (isolated molecules, 298.15 K)

C5H4F5NO3 (±0.2 kcal/mol)

isomer	relative enthalpy (kcal/mol)
C[C@]1([N+](=O)[O-])[C@@H](F)[C@]1(F)OC(F)(F)F	4.7
C[C@]1([N+](=O)[O-])[C@@H](F)[C@@]1(F)OC(F)(F)F	4.7
C[C@]1([N+](=O)[O-])[C@H](F)[C@]1(F)OC(F)(F)F	0.5
C[C@]1([N+](=O)[O-])[C@H](F)[C@@]1(F)OC(F)(F)F	0.0

CH4FP (±0.17 kcal/mol)

isomer	relative enthalpy (kcal/mol)
FCP	28.1
C[P@H]F	0.0

C8H14BrNO (±0.5 kcal/mol)

isomer	relative enthalpy (kcal/mol)
C=CCCC[C@H](Br)NC(C)=O	22.1
CC(=O)N[C@H]1CCC[C@@H](Br)C1	0.0

C18H31N3OS (±0.3 kcal/mol)

isomer	relative enthalpy (kcal/mol)
CC[C@]1(N[C@H]2CCN[C@H]2CCc2ccc[nH]2)COCCC[C@@H]1S	7.6
CC[C@]1(N[C@H]2CCN[C@@H]2CCc2ccc[nH]2)COCCC[C@H]1S	5.9
CC[C@]1(N[C@@H]2CCN[C@H]2CCc2ccc[nH]2)COCCC[C@H]1S	4.5
CC[C@]1(N[C@H]2CCN[C@@H]2CCc2ccc[nH]2)COCCC[C@@H]1S	0.0

C7H14ClN (±0.19 kcal/mol)

isomer	relative enthalpy (kcal/mol)
CN(C)[C@H]1CC[C@H]1CCl	0.6
CN(C)[C@H]1CC[C@@H]1CCl	0.0

C2H5N5O (±0.4 kcal/mol)

isomer	relative enthalpy (kcal/mol)
CNNc1nnon1	54.2
NNc1nonc1N	37.1
ONCc1nn[nH]n1	31.6
NNc1nnc(N)o1	0.2
NCOc1nn[nH]n1	0.0